Geometry and vibrations of O=[N+]([O-])c1ccc([P@H]CO)cc1, C7H8NO3P, computed (isolated molecules, Å, at the energy minimum):

20
O=[N+]([O-])c1ccc([P@H]CO)cc1
O -2.4024 -2.7351 2.0934
N -1.5709 -1.9307 2.4855
O -1.3842 -1.6310 3.6551
C -0.7335 -1.2717 1.4739
C -0.9506 -1.5593 0.1368
C -0.1588 -0.9259 -0.8138
C 0.8439 -0.0285 -0.4307
P 1.9001 0.8551 -1.6312
C 0.8245 2.3523 -1.8656
O -0.5233 2.0998 -2.2003
C 1.0412 0.2219 0.9325
C 0.2490 -0.3884 1.8940
H -1.7246 -2.2567 -0.1417
H -0.3218 -1.1319 -1.8624
H 1.4519 0.1720 -2.7814
H 1.2483 2.9283 -2.6867
H 0.9110 2.9567 -0.9573
H -0.9151 1.5815 -1.4925
H 1.8288 0.8949 1.2451
H 0.3864 -0.2032 2.9473

Harmonic vibrations (cm^-1): 30, 54, 55, 112, 147, 196, 276, 296, 308, 332, 385, 413, 494, 519, 528, 636, 647, 698, 730, 745, 766, 857, 866, 868, 883, 956, 988, 1000, 1035, 1073, 1117, 1122, 1135, 1188, 1203, 1310, 1321, 1339, 1385, 1397, 1420, 1476, 1519, 1583, 1632, 1646, 2422, 3017, 3109, 3182, 3195, 3234, 3236, 3814
Zero-point energy: 382.2 kJ/mol
Entropy at 298.15 K (vibrations below 60 cm^-1 counted as 60): 448.6 J/(mol K)
Rotational constants (GHz): 2.077, 0.387, 0.369